Calculated positions (Å), relaxed molecules. Atoms in no particular order

atom  x (Å)  y (Å)  z (Å)
H1    -1.13  0.31   -0.97
C2    -0.11  -2.56  1.93
H3    -1.55  -2.22  3.48
C4    0.21   3.28   -0.10
H5    -0.69  -3.77  3.59
O6    -0.87  2.52   -2.34
O7    1.04   -2.95  1.95
C8    -1.14  -3.05  2.91
H9    -0.55  2.72   0.43
H10   -0.08  0.21   -3.18
H11   -1.97  -3.52  2.37
H12   1.27   -1.43  0.02
H13   1.92   0.90   -0.92
H14   1.26   -0.88  -2.54
S15   0.42   2.60   -1.71
C16   0.53   -0.10  -2.35
H17   1.16   3.26   0.42
C18   -0.58  -1.54  0.95
C19   0.94   0.96   -1.38
H20   -1.61  -1.22  1.00
C21   0.25   -1.06  0.02
H22   -0.11  4.31   -0.25
O23   1.50   3.29   -2.35
C24   -0.11  -0.06  -0.99

Bonds of each atom but hydrogen, with their lengths:
C2: O7 1.21, C8 1.50, C18 1.49
C4: H9 1.08, S15 1.76, H17 1.08, H22 1.09
O6: S15 1.44
O7: C2 1.21
C8: C2 1.50, H3 1.09, H5 1.09, H11 1.10
S15: C4 1.76, O6 1.44, C19 1.75, O23 1.43
C16: H10 1.08, H14 1.09, C19 1.49, C24 1.50
C18: C2 1.49, H20 1.08, C21 1.34
C19: H13 1.08, S15 1.75, C16 1.49, C24 1.51
C21: H12 1.09, C18 1.34, C24 1.47
O23: S15 1.43
C24: H1 1.09, C16 1.50, C19 1.51, C21 1.47

Double bonds: C2=O7, O6=S15, S15=O23, C18=C21

C18=C21 E: C2 and C24 on opposite sides

SMILES: CC(=O)/C=C/[C@@H]1C[C@H]1S(C)(=O)=O

Atoms in the order of the SMILES: C8, C2, O7, C18, C21, C24, C16, C19, S15, C4, O23, O6

---

atom  x (Å)  y (Å)  z (Å)
H1    2.04   0.63   2.20
N2    0.40   -0.53  0.42
C3    1.11   -2.15  -1.52
O4    0.16   2.23   -1.41
O5    -0.05  -1.33  -1.67
H6    -0.08  1.38   1.23
H7    0.83   0.77   3.48
B8    -1.11  1.77   -1.43
H9    1.36   -1.63  2.17
H10   0.99   -2.82  -0.67
H11   1.18   -2.72  -2.45
H12   2.00   -1.55  -1.37
C13   0.02   0.33   1.54
C14   1.10   0.21   2.59
C15   -0.34  -0.54  -0.62
C16   -1.52  0.32   -0.90
H17   -2.92  2.28   -1.93
O18   -2.04  2.64   -1.92
H19   -2.12  0.45   0.01
H20   -2.15  -0.17  -1.64
H21   0.79   1.59   -1.06
O22   1.28   -1.13  2.99
H23   -0.93  0.00   1.96

Bonds of each atom but hydrogen, with their lengths:
N2: C13 1.46, C15 1.28
C3: O5 1.43, H10 1.09, H11 1.09, H12 1.08
O4: B8 1.35, H21 0.96
O5: C3 1.43, C15 1.35
B8: O4 1.35, C16 1.60, O18 1.36
C13: N2 1.46, H6 1.10, C14 1.51, H23 1.09
C14: H1 1.10, H7 1.09, C13 1.51, O22 1.41
C15: N2 1.28, O5 1.35, C16 1.49
C16: B8 1.60, C15 1.49, H19 1.10, H20 1.09
O18: B8 1.36, H17 0.95
O22: H9 0.96, C14 1.41

Double bond: N2=C15

C15=N2 E: O5 and C13 on opposite sides

SMILES: CO/C(CB(O)O)=N/CCO

Atoms in the order of the SMILES: C3, O5, C15, C16, B8, O18, O4, N2, C13, C14, O22

---

atom  x (Å)  y (Å)  z (Å)
H1    -2.06  -3.59  1.36
H2    0.44   -1.79  0.50
H3    0.93   3.03   -3.10
H4    -0.67  -3.00  3.19
Cl5   2.50   0.39   0.42
H6    2.45   1.38   -2.17
Si7   -1.47  -2.45  2.08
H8    -0.25  1.77   0.15
C9    1.43   1.46   -1.81
H10   -1.63  0.34   1.26
H11   -0.43  2.45   -2.00
C12   -0.45  -1.39  0.97
C13   -0.77  -0.10  0.76
H14   1.01   -0.53  -1.13
H15   -2.56  -1.61  2.63
C16   0.60   2.37   -2.32
C17   1.06   0.48   -0.74
N18   -0.14  0.80   -0.09

Bonds of each atom but hydrogen, with their lengths:
Cl5: C17 1.85
Si7: H1 1.47, H4 1.47, C12 1.84, H15 1.48
C9: H6 1.08, C16 1.33, C17 1.50
C12: H2 1.08, Si7 1.84, C13 1.35
C13: H10 1.09, C12 1.35, N18 1.39
C16: H3 1.07, C9 1.33, H11 1.08
C17: Cl5 1.85, C9 1.50, H14 1.08, N18 1.40
N18: H8 1.01, C13 1.39, C17 1.40

Double bonds: C9=C16, C12=C13

C17 [C@@H]: H14, Cl5, N18 clockwise seen from C9
C13=C12 E: N18 and Si7 on opposite sides

SMILES: C=C[C@@H](Cl)N/C=C/[SiH3]

Atoms in the order of the SMILES: C16, C9, C17, Cl5, N18, C13, C12, Si7